## Computed heats of reaction (isolated molecules, 298.15 K, ±3 kJ/mol)

reaction: ΔH (kJ/mol)
CS(=O)(=O)c1ccnc(Cl)c1 + chlorine, ClCl → CS(=O)(=O)c1ccnc(Cl)c1Cl + hydrogen chloride, Cl: -98
CS(=O)(=O)c1ccnc(Cl)c1 + nitric acid, O[N+](=O)[O-] → CS(=O)(=O)c1cc(Cl)ncc1[N+](=O)[O-] + water, O: -86
CS(=O)(=O)c1ccnc(Cl)c1 + nitric acid, O[N+](=O)[O-] → CS(=O)(=O)c1ccnc(Cl)c1[N+](=O)[O-] + water, O: -76
CS(=O)(=O)c1ccnc(Cl)c1 + chlorine, ClCl → CS(=O)(=O)c1cc(Cl)nc(Cl)c1 + hydrogen chloride, Cl: -121
CS(=O)(=O)c1ccnc(Cl)c1 + chlorine, ClCl → O=S(=O)(CCl)c1ccnc(Cl)c1 + hydrogen chloride, Cl: -94
CS(=O)(=O)c1ccnc(F)c1 + chlorine, ClCl → CS(=O)(=O)c1cc(F)nc(Cl)c1 + hydrogen chloride, Cl: -121
CS(=O)(=O)c1ccnc(F)c1 + chlorine, ClCl → CS(=O)(=O)c1cc(F)ncc1Cl + hydrogen chloride, Cl: -102
CS(=O)(=O)c1ccnc(F)c1 + nitric acid, O[N+](=O)[O-] → CS(=O)(=O)c1cc(F)ncc1[N+](=O)[O-] + water, O: -86
CS(=O)(=O)c1ccnc(F)c1 + nitric acid, O[N+](=O)[O-] → CS(=O)(=O)c1cc(F)nc([N+](=O)[O-])c1 + water, O: -104
CS(=O)(=O)c1ccnc(F)c1 + chlorine, ClCl → O=S(=O)(CCl)c1ccnc(F)c1 + hydrogen chloride, Cl: -94
CS(=O)(=O)c1ccncc1 + chlorine, ClCl → CS(=O)(=O)c1ccncc1Cl + hydrogen chloride, Cl: -106
CS(=O)(=O)c1ccncc1 + nitric acid, O[N+](=O)[O-] → CS(=O)(=O)c1ccncc1[N+](=O)[O-] + water, O: -89
CS(=O)(=O)c1ccncc1 + nitric acid, O[N+](=O)[O-] → CS(=O)(=O)c1ccnc([N+](=O)[O-])c1 + water, O: -110
CS(=O)(=O)c1ccncc1 + chlorine, ClCl → CS(=O)(=O)c1ccnc(Cl)c1 + hydrogen chloride, Cl: -124
CS(=O)(=O)c1ccncc1 + chlorine, ClCl → O=S(=O)(CCl)c1ccncc1 + hydrogen chloride, Cl: -95
CSc1cc(Br)ccn1 + chlorine, ClCl → CSc1nccc(Br)c1Cl + hydrogen chloride, Cl: -112
CSc1cc(Br)ccn1 + chlorine, ClCl → ClCSc1cc(Br)ccn1 + hydrogen chloride, Cl: -108
CSc1cc(Br)ccn1 + hydrogen chloride, Cl → CSc1cc(Cl)ccn1 + hydrogen bromide, Br: 4
CSc1cc(Br)ccn1 + nitric acid, O[N+](=O)[O-] → CSc1nccc(Br)c1[N+](=O)[O-] + water, O: -84
CSc1cc(Br)ccn1 + nitric acid, O[N+](=O)[O-] → CSc1cc(Br)c([N+](=O)[O-])cn1 + water, O: -93
CSc1cc(Br)ccn1 + hydrogen peroxide, OO → CS(=O)c1cc(Br)ccn1 + water, O: -203
CSc1cc(Br)ccn1 + chlorine, ClCl → CSc1cc(Br)cc(Cl)n1 + hydrogen chloride, Cl: -127
CSc1cc(C#N)ccn1 + chlorine, ClCl → N#Cc1ccnc(SCCl)c1 + hydrogen chloride, Cl: -106
CSc1cc(C#N)ccn1 + water, O → CSc1cc(C(N)=O)ccn1: -78
CSc1cc(C#N)ccn1 + chlorine, ClCl → CSc1nccc(C#N)c1Cl + hydrogen chloride, Cl: -112
CSc1cc(C#N)ccn1 + methane, C → hydrogen cyanide, C#N + CSc1cc(C)ccn1: 24
CSc1cc(C#N)ccn1 + chlorine, ClCl → CSc1cc(C#N)cc(Cl)n1 + hydrogen chloride, Cl: -125
CSc1cc(C#N)ccn1 + nitric acid, O[N+](=O)[O-] → CSc1cc(C#N)c([N+](=O)[O-])cn1 + water, O: -95
CSc1cc(C#N)ccn1 + hydrogen peroxide, OO → CS(=O)c1cc(C#N)ccn1 + water, O: -200
CSc1cc(C#N)ccn1 + nitric acid, O[N+](=O)[O-] → CSc1nccc(C#N)c1[N+](=O)[O-] + water, O: -82
CSc1cc(C(=O)O)ccn1 + methylamine, CN → CNC(=O)c1ccnc(SC)c1 + water, O: -27
CSc1cc(C(=O)O)ccn1 + methane, C → CSc1cc(C)ccn1 + formic acid, O=CO: 31
CSc1cc(C(=O)O)ccn1 → 2-methylthiopyridine, CSc1ccccn1 + carbon dioxide, O=C=O: -23
CSc1cc(C(=O)O)ccn1 + methanol, CO → COC(=O)c1ccnc(SC)c1 + water, O: -22
CSc1cc(C(=O)O)ccn1 + hydrogen peroxide, OO → CS(=O)c1cc(C(=O)O)ccn1 + water, O: -202
CSc1cc(C(=O)O)ccn1 + nitric acid, O[N+](=O)[O-] → CSc1cc(C(=O)O)cc([N+](=O)[O-])n1 + water, O: -117
CSc1cc(C(=O)O)ccn1 + chlorine, ClCl → CSc1cc(C(=O)O)c(Cl)cn1 + hydrogen chloride, Cl: -97
CSc1cc(C(=O)O)ccn1 + chlorine, ClCl → CSc1cc(C(=O)O)cc(Cl)n1 + hydrogen chloride, Cl: -126
CSc1cc(C(C)(C)C)ccn1 + nitric acid, O[N+](=O)[O-] → CSc1cc(C(C)(C)C)cc([N+](=O)[O-])n1 + water, O: -126
CSc1cc(C(C)(C)C)ccn1 + chlorine, ClCl → CC(C)(C)c1ccnc(SCCl)c1 + hydrogen chloride, Cl: -110
CSc1cc(C(C)(C)C)ccn1 + chlorine, ClCl → CSc1cc(C(C)(C)C)c(Cl)cn1 + hydrogen chloride, Cl: -107
CSc1cc(C(C)(C)C)ccn1 + nitric acid, O[N+](=O)[O-] → CSc1cc(C(C)(C)C)c([N+](=O)[O-])cn1 + water, O: -95
CSc1cc(C(C)(C)C)ccn1 + methane, C → isobutane, CC(C)C + CSc1cc(C)ccn1: 14
CSc1cc(C(C)(C)C)ccn1 + chlorine, ClCl → CSc1cc(C(C)(C)CCl)ccn1 + hydrogen chloride, Cl: -117
CSc1cc(C(C)(C)C)ccn1 + chlorine, ClCl → CSc1nccc(C(C)(C)C)c1Cl + hydrogen chloride, Cl: -105
CSc1cc(C(C)(C)C)ccn1 + hydrogen peroxide, OO → CS(=O)c1cc(C(C)(C)C)ccn1 + water, O: -207
CSc1cc(C(C)=O)ccn1 + hydrogen, [H][H] → CSc1cc(C(C)O)ccn1: -57
CSc1cc(C(C)=O)ccn1 + methylamine, CN → CN=C(C)c1ccnc(SC)c1 + water, O: -4
CSc1cc(C(C)=O)ccn1 + chlorine, ClCl → CC(=O)c1ccnc(SCCl)c1 + hydrogen chloride, Cl: -108
CSc1cc(C(C)=O)ccn1 + hydrogen peroxide, OO → CC(=O)c1ccnc(S(C)=O)c1 + water, O: -205
CSc1cc(C(C)=O)ccn1 + water, O → CSc1cc(C(C)(O)O)ccn1: -18
CSc1cc(C(C)=O)ccn1 + nitric acid, O[N+](=O)[O-] → CSc1cc(C(C)=O)c([N+](=O)[O-])cn1 + water, O: -100
CSc1cc(C(C)=O)ccn1 + chlorine, ClCl → CSc1cc(C(C)=O)c(Cl)cn1 + hydrogen chloride, Cl: -102
CSc1cc(C(C)=O)ccn1 + methanol, CO → COC(C)(O)c1ccnc(SC)c1: -36
CSc1cc(C(F)(F)F)ccn1 + methane, C → CSc1cc(C)ccn1 + fluoroform, FC(F)F: 12
CSc1cc(C(F)(F)F)ccn1 + chlorine, ClCl → CSc1cc(C(F)(F)F)c(Cl)cn1 + hydrogen chloride, Cl: -106
CSc1cc(C(F)(F)F)ccn1 + nitric acid, O[N+](=O)[O-] → CSc1cc(C(F)(F)F)cc([N+](=O)[O-])n1 + water, O: -115
CSc1cc(C(F)(F)F)ccn1 + hydrogen peroxide, OO → CS(=O)c1cc(C(F)(F)F)ccn1 + water, O: -201
CSc1cc(C(F)(F)F)ccn1 + chlorine, ClCl → CSc1cc(C(F)(F)F)cc(Cl)n1 + hydrogen chloride, Cl: -125
CSc1cc(C(F)(F)F)ccn1 + chlorine, ClCl → FC(F)(F)c1ccnc(SCCl)c1 + hydrogen chloride, Cl: -106
CSc1cc(C(F)(F)F)ccn1 + nitric acid, O[N+](=O)[O-] → CSc1cc(C(F)(F)F)c([N+](=O)[O-])cn1 + water, O: -88
CSc1cc(C)ccn1 + chlorine, ClCl → Cc1ccnc(SCCl)c1 + hydrogen chloride, Cl: -110
CSc1cc(C)ccn1 + hydrogen peroxide, OO → Cc1ccnc(S(C)=O)c1 + water, O: -206
CSc1cc(C)ccn1 + chlorine, ClCl → CSc1nccc(C)c1Cl + hydrogen chloride, Cl: -123
CSc1cc(C)ccn1 + chlorine, ClCl → CSc1cc(C)cc(Cl)n1 + hydrogen chloride, Cl: -130
CSc1cc(C)ccn1 + chlorine, ClCl → CSc1cc(CCl)ccn1 + hydrogen chloride, Cl: -108
CSc1cc(C)ccn1 + nitric acid, O[N+](=O)[O-] → CSc1cc(C)cc([N+](=O)[O-])n1 + water, O: -124
CSc1cc(C)ccn1 + nitric acid, O[N+](=O)[O-] → CSc1nccc(C)c1[N+](=O)[O-] + water, O: -103
CSc1cc(C=O)ccn1 + hydrogen peroxide, OO → CS(=O)c1cc(C=O)ccn1 + water, O: -202
CSc1cc(C=O)ccn1 + water, O → CSc1cc(C(O)O)ccn1: -21
CSc1cc(C=O)ccn1 + hydrogen cyanide, C#N → CSc1cc(C(O)C#N)ccn1: -39
CSc1cc(C=O)ccn1 + chlorine, ClCl → CSc1cc(C=O)cc(Cl)n1 + hydrogen chloride, Cl: -126
CSc1cc(C=O)ccn1 + nitric acid, O[N+](=O)[O-] → CSc1cc(C=O)cc([N+](=O)[O-])n1 + water, O: -116
CSc1cc(C=O)ccn1 + hydrogen, [H][H] → CSc1cc(CO)ccn1: -66
CSc1cc(C=O)ccn1 + chlorine, ClCl → CSc1cc(C=O)c(Cl)cn1 + hydrogen chloride, Cl: -109
CSc1cc(C=O)ccn1 + chlorine, ClCl → O=Cc1ccnc(SCCl)c1 + hydrogen chloride, Cl: -107
CSc1cc(Cc2ccccc2)ccn1 + chlorine, ClCl → CSc1cc(Cc2ccccc2)c(Cl)cn1 + hydrogen chloride, Cl: -122
CSc1cc(Cc2ccccc2)ccn1 + hydrogen peroxide, OO → CS(=O)c1cc(Cc2ccccc2)ccn1 + water, O: -206
CSc1cc(Cc2ccccc2)ccn1 + nitric acid, O[N+](=O)[O-] → CSc1cc(Cc2ccccc2)c([N+](=O)[O-])cn1 + water, O: -115
CSc1cc(Cc2ccccc2)ccn1 + nitric acid, O[N+](=O)[O-] → CSc1cc(Cc2cccc([N+](=O)[O-])c2)ccn1 + water, O: -127
CSc1cc(Cc2ccccc2)ccn1 + methane, C → CSc1cc(C)ccn1 + toluene, Cc1ccccc1: 10
CSc1cc(Cc2ccccc2)ccn1 + chlorine, ClCl → CSc1cc(C(Cl)c2ccccc2)ccn1 + hydrogen chloride, Cl: -115
CSc1cc(Cc2ccccc2)ccn1 + chlorine, ClCl → ClCSc1cc(Cc2ccccc2)ccn1 + hydrogen chloride, Cl: -109
CSc1cc(Cc2ccccc2)ccn1 + chlorine, ClCl → CSc1cc(Cc2ccc(Cl)cc2)ccn1 + hydrogen chloride, Cl: -123